# Bonds broken and formed (calculated, gas phase, 298.15 K, bond dissociation enthalpies in kcal/mol, ±0.6 kcal/mol)

CC(=O)OCC(C)C1CC1 + hydrogen bromide (Br) -> bromomethane (CBr) + CC(=O)OCCC1CC1; broken C-C in CC(=O)OCC(C)C1CC1 87.1, Br-H in hydrogen bromide (Br) 87.2; formed C-Br in bromomethane (CBr) 70.2, C-H in CC(=O)OCCC1CC1 97.0; ΔH 174.3 - 167.2 = 7.1 kcal/mol

COC(=O)c1cc2cccc(N(C)C)c2[nH]1 + hydrogen fluoride (F) -> fluoromethane (CF) + CN(C)c1cccc2cc(C(=O)O)[nH]c12; broken C-O in COC(=O)c1cc2cccc(N(C)C)c2[nH]1 89.4, F-H in hydrogen fluoride (F) 136.3; formed C-F in fluoromethane (CF) 110.3, O-H in CN(C)c1cccc2cc(C(=O)O)[nH]c12 111.3; ΔH 225.7 - 221.6 = 4.1 kcal/mol